Bonds broken and formed, computed (isolated molecules, 298.15 K, bond dissociation enthalpies in kJ/mol, ±3 kJ/mol)

CC(=O)NC1CCCC(c2ccccc2)C1 + F → CC(=O)NF + c1ccc(C2CCCCC2)cc1
Broken: N-C in CC(=O)NC1CCCC(c2ccccc2)C1 404.0, F-H in F 570.3
Formed: N-F in CC(=O)NF 300.9, C-H in c1ccc(C2CCCCC2)cc1 414.0
ΔH = 974.3 - 714.9 = 259.4 kJ/mol